Enthalpies of isomers, computed (isolated molecules, 298.15 K):

**CH3N3 (±0.009 eV)**

isomer,ΔH relative to the lowest isomer listed (eV)
CN=[N+]=[N-],0.000
[N-]=[N+]=CN,0.140

**C13H20N6O2S (±0.04 eV)**

isomer,ΔH relative to the lowest isomer listed (eV)
CN[C@@H]1C[C@@](NC(=O)c2nccnn2)(OC)[C@@H]2CSC[C@@H]2N1,0.000
N#CNS(=O)(=O)c1cnn(/C=C(\CNN)C2CCCCC2)c1,1.515

**C11H13N3O2 (±0.011 eV)**

isomer,ΔH relative to the lowest isomer listed (eV)
C=C[C@@H](N/C=C\N)c1ccc([N+](=O)[O-])cc1,0.000
C=C[C@@H](N/C=C/N)c1ccc([N+](=O)[O-])cc1,0.107